# Isomers (computed, gas phase, 298.15 K, ±0.2 kcal/mol)

## C6H9NO3

{"isomer": "CO/C=C/C=N/C(=O)OC", "relative_enthalpy_kcal_per_mol": 0.0}
{"isomer": "CO/C=C/C=N\\C(=O)OC", "relative_enthalpy_kcal_per_mol": 2.0}
{"isomer": "CO/C=C\\C=N\\C(=O)OC", "relative_enthalpy_kcal_per_mol": 3.2}
{"isomer": "CO/C=C\\C=N/C(=O)OC", "relative_enthalpy_kcal_per_mol": 4.9}

## C8H16N2O7S2

{"isomer": "CS(=O)(=O)[C@@]1([N+](=O)[O-])CCCC[C@@H]1S(=O)(=O)CNO", "relative_enthalpy_kcal_per_mol": 0.9}
{"isomer": "CS(=O)(=O)[C@@]1([N+](=O)[O-])CCCC[C@H]1S(=O)(=O)CNO", "relative_enthalpy_kcal_per_mol": 0.0}

## C15H20O

{"isomer": "C=C[C@@H](O/C=C/C(C)(C)C)c1ccccc1", "relative_enthalpy_kcal_per_mol": 0.0}
{"isomer": "C=C[C@@H](O/C=C\\C(C)(C)C)c1ccccc1", "relative_enthalpy_kcal_per_mol": 1.5}

## C14H24N4S

{"isomer": "C(Cc1nnn[nH]1)C[C@@H]1CCSC[C@@H]2CCC[C@@H]2C1", "relative_enthalpy_kcal_per_mol": 3.8}
{"isomer": "C(Cc1nnn[nH]1)C[C@@H]1CCSC[C@H]2CCC[C@H]2C1", "relative_enthalpy_kcal_per_mol": 7.9}
{"isomer": "C(Cc1nnn[nH]1)C[C@@H]1CCSC[C@@H]2CCC[C@H]2C1", "relative_enthalpy_kcal_per_mol": 0.0}
{"isomer": "C(Cc1nnn[nH]1)C[C@@H]1CCSC[C@H]2CCC[C@@H]2C1", "relative_enthalpy_kcal_per_mol": 4.2}

## C10H13BO3

{"isomer": "COC/C=C\\c1cccc(B(O)O)c1", "relative_enthalpy_kcal_per_mol": 0.8}
{"isomer": "COC/C=C/c1cccc(B(O)O)c1", "relative_enthalpy_kcal_per_mol": 0.0}

## C12H23NSi

{"isomer": "C=C[C@@H](N/C=C\\C1CCC1)[Si](C)(C)C", "relative_enthalpy_kcal_per_mol": 0.3}
{"isomer": "C=C[C@@H](N/C=C/C1CCC1)[Si](C)(C)C", "relative_enthalpy_kcal_per_mol": 0.0}

## C8H12FNOS

{"isomer": "C=C[C@@H](CF)S/C=C\\NC(C)=O", "relative_enthalpy_kcal_per_mol": 0.0}
{"isomer": "C=C[C@@H](CF)S/C=C/NC(C)=O", "relative_enthalpy_kcal_per_mol": 3.4}

## C11H22N2

{"isomer": "CN(C)[C@@]12CCCCC[C@H]1CCN2", "relative_enthalpy_kcal_per_mol": 0.0}
{"isomer": "CN(C)[C@@]12CCCCC[C@@H]1CCN2", "relative_enthalpy_kcal_per_mol": 0.1}